Heats of reaction, calculated (isolated molecules, 298.15 K, from a machine-learned potential, ±0.6 kcal/mol)

reaction                                                                                       heat of reaction (kcal/mol)  ΔG (kcal/mol)
C=CCC(CCCO)N=O + BrBr (bromine) → O=NC(CCCO)CC(Br)CBr                                          -27.9                        -15.1
C=CCC(CCCO)N=O → C=CCC(CCC=O)N=O + [H][H] (hydrogen)                                           16.4                         8.2
C=CCC(N=O)c1ccc(F)cc1 + O (water) → O=NC(CCCO)c1ccc(F)cc1                                      -8.6                         2.8
C=CCC(N=O)c1ccc(F)cc1 + Cl (hydrogen chloride) → CC(Cl)CC(N=O)c1ccc(F)cc1                      -18.4                        -7.2
C=CCC(N=O)c1cccs1 + BrBr (bromine) → O=NC(CC(Br)CBr)c1cccs1                                    -29.7                        -17.3
C=CCC(N=O)c1cccs1 + O[N+](=O)[O-] (nitric acid) → C=CCC(N=O)c1cc([N+](=O)[O-])cs1 + O (water)  -28.4                        -26.8
C=CCCC(Br)N=O + O (water) → CC(O)CCC(Br)N=O                                                    -12.1                        -1.0
C=CCCC(Br)N=O + Cl (hydrogen chloride) → C=CCCC(Cl)N=O + Br (hydrogen bromide)                 1.8                          1.8
C=CCCCN=O + [H][H] (hydrogen) → CCCCCN=O                                                       -30.2                        -21.8
C=CCCCN=O + C (methane) → C=CCCC + CN=O                                                        3.8                          1.8
CC#CC(C)N=O + [H][H] (hydrogen) → CC=CC(C)N=O                                                  -40.6                        -30.9
CC#CC(C)N=O + ClCl (chlorine) → CC#CC(C)(Cl)N=O + Cl (hydrogen chloride)                       -27.5                        -26.7
CC#CC(CC(=O)O)N=O → CC#CC(C)N=O + O=C=O (carbon dioxide)                                       -7.2                         -18.2
CC#CC(CC(=O)O)N=O + [H][H] (hydrogen) → CC=CC(CC(=O)O)N=O                                      -39.7                        -30.3
CC#CCCN=O + C (methane) → CC#CC + CCN=O                                                        1.4                          0.6
CC#CCCN=O + C (methane) → C#CCCN=O + CC (ethane)                                               6.9                          7.2